Bonds broken and formed, computed (gas phase, 298.15 K, bond dissociation enthalpies in kJ/mol, ±2 kJ/mol):

NC(=O)CS(=O)(=O)NCO + hydrogen fluoride, F -> OCF + NC(=O)CS(N)(=O)=O
Broken: C-N in NC(=O)CS(=O)(=O)NCO 397.5, F-H in hydrogen fluoride, F 570.3
Formed: C-F in OCF 487.8, N-H in NC(=O)CS(N)(=O)=O 452.3
ΔH = 967.8 - 940.1 = 27.7 kJ/mol